Computed conformers of O=S(=O)(Nc1ncc(/C=N/O)nn1)c1ccccc1F (isolated molecules, atoms numbered as in the SMILES, hydrogens last, machine-learned potential, ±0.4 kJ/mol)

| conformer | shape | energy above the lowest (kJ/mol) |
| --- | --- | --- |
| 1 | O1-S2-N4-C5 174°; S2-N4-C5-N6 3°; C7-C8-C9-N10 2°; C9-N10-O11-H24 -179°; O1-S2-C14-C15 129° | 0.0 |
| 2 | O1-S2-N4-C5 50°; S2-N4-C5-N6 5°; C7-C8-C9-N10 -1°; C9-N10-O11-H24 180°; O1-S2-C14-C15 5° | 0.0 |
| 3 | O1-S2-N4-C5 176°; S2-N4-C5-N6 178°; C7-C8-C9-N10 -1°; C9-N10-O11-H24 179°; O1-S2-C14-C15 131° | 0.2 |
| 4 | O1-S2-N4-C5 174°; S2-N4-C5-N6 -178°; C7-C8-C9-N10 -1°; C9-N10-O11-H24 180°; O1-S2-C14-C15 129° | 0.2 |
| 5 | O1-S2-N4-C5 47°; S2-N4-C5-N6 -170°; C7-C8-C9-N10 2°; C9-N10-O11-H24 -180°; O1-S2-C14-C15 2° | 0.3 |